**Computed conformers of OC/C=C\c1cccc(Cc2ccccc2)c1 (isolated molecules, atoms numbered as in the SMILES, hydrogens last, ±0.1 kcal/mol)**

conformer: shape | ΔE (kcal/mol)
1: H18-O1-C2-C3 -90°; O1-C2-C3-C4 113°; C3-C4-C5-C6 134°; C8-C9-C10-C11 -146°; C9-C10-C11-C12 -108° | 0.00
2: H18-O1-C2-C3 -62°; O1-C2-C3-C4 136°; C3-C4-C5-C6 39°; C8-C9-C10-C11 131°; C9-C10-C11-C12 119° | 0.47
3: H18-O1-C2-C3 -61°; O1-C2-C3-C4 138°; C3-C4-C5-C6 39°; C8-C9-C10-C11 -111°; C9-C10-C11-C12 65° | 0.56
4: H18-O1-C2-C3 -38°; O1-C2-C3-C4 106°; C3-C4-C5-C6 144°; C8-C9-C10-C11 61°; C9-C10-C11-C12 58° | 1.16
5: H18-O1-C2-C3 -38°; O1-C2-C3-C4 103°; C3-C4-C5-C6 -35°; C8-C9-C10-C11 47°; C9-C10-C11-C12 -119° | 1.24